Calculated electron affinities of radicals (gas phase, 298.15 K, ±2 kJ/mol)

{"radical": "[CH2]C(=O)OCCC(C)S", "anion": "[CH2-]C(=O)OCCC(C)S", "electron_affinity_kj_per_mol": 205}
{"radical": "CC(=O)OCCC(C)[S]", "anion": "CC(=O)OCCC(C)[S-]", "electron_affinity_kj_per_mol": 223}